# Conformers (calculated, isolated molecules, atoms numbered as in the SMILES, hydrogens last, machine-learned potential, ±0.004 eV)

## C[P@](CCl)N1C[C@H](C(=O)O)[C@@H]2NCC[C@]2(NC(=O)C/C=N\O)C1

conformer	shape	relative energy (eV)
1	C1-P2-C3-Cl4 -46°; C1-P2-N5-C6 47°; C6-C7-C8-O9 -11°; C7-C8-O10-H32 178°; C14-C15-N16-C17 169°; hydrogen bond N16-H···O22 2.08 Å	0.000
2	C1-P2-C3-Cl4 -55°; C1-P2-N5-C6 165°; C6-C7-C8-O9 -3°; C7-C8-O10-H32 179°; C14-C15-N16-C17 169°; hydrogen bond N16-H···O22 2.08 Å	0.098
3	C1-P2-C3-Cl4 178°; C1-P2-N5-C6 -143°; C6-C7-C8-O9 -22°; C7-C8-O10-H32 176°; C14-C15-N16-C17 -65°	0.187
4	C1-P2-C3-Cl4 -46°; C1-P2-N5-C6 47°; C6-C7-C8-O9 131°; C7-C8-O10-H32 5°; C14-C15-N16-C17 -68°; hydrogen bond N16-H···O22 2.06 Å	0.199
5	C1-P2-C3-Cl4 -49°; C1-P2-N5-C6 -165°; C6-C7-C8-O9 10°; C7-C8-O10-H32 11°; C14-C15-N16-C17 -71°; hydrogen bond O10-H···N12 1.73 Å	0.204

## C[P@](CCl)N1C[C@@H](C(=O)O)[C@H]2NCC[C@]2(NC(=O)C/C=N\O)C1

conformer	shape	relative energy (eV)
1	C1-P2-C3-Cl4 -169°; C1-P2-N5-C6 -144°; C6-C7-C8-O9 -171°; C7-C8-O10-H32 172°; C14-C15-N16-C17 -71°; P2 on N5 equatorial; C8 on C7 axial; N12 on C11 equatorial; C14 on C15 equatorial; N16 on C15 axial; hydrogen bond O10-H···N21 2.30 Å; hydrogen bond N16-H···O22 2.05 Å; hydrogen bond O22-H···O9 2.04 Å	0.000
2	C1-P2-C3-Cl4 -40°; C1-P2-N5-C6 46°; C6-C7-C8-O9 97°; C7-C8-O10-H32 173°; C14-C15-N16-C17 -69°; P2 on N5 equatorial; C8 on C7 axial; N12 on C11 equatorial; C14 on C15 equatorial; N16 on C15 axial; hydrogen bond N16-H···O9 1.83 Å	0.044
3	C1-P2-C3-Cl4 -177°; C1-P2-N5-C6 43°; C6-C7-C8-O9 131°; C7-C8-O10-H32 179°; C14-C15-N16-C17 -69°; P2 on N5 equatorial; C8 on C7 axial; N12 on C11 equatorial; C14 on C15 equatorial; N16 on C15 axial; hydrogen bond N16-H···O9 1.94 Å	0.089
4	C1-P2-C3-Cl4 72°; C1-P2-N5-C6 -139°; C6-C7-C8-O9 -22°; C7-C8-O10-H32 174°; C14-C15-N16-C17 -67°; P2 on N5 equatorial; C8 on C7 axial; N12 on C11 equatorial; C14 on C15 equatorial; N16 on C15 axial	0.256
5	C1-P2-C3-Cl4 -49°; C1-P2-N5-C6 43°; C6-C7-C8-O9 86°; C7-C8-O10-H32 177°; C14-C15-N16-C17 -67°; hydrogen bond N12-H···O9 2.30 Å; hydrogen bond N16-H···O9 1.93 Å	0.304

## C[P@](CCl)N1CC[C@H](/N=C\c2ccoc2)C1

conformer	shape	relative energy (eV)
1	C1-P2-C3-Cl4 -34°; C1-P2-N5-C6 -163°; C7-C8-N9-C10 163°; N9-C10-C11-C12 15°	0.000
2	C1-P2-C3-Cl4 -168°; C1-P2-N5-C6 -153°; C7-C8-N9-C10 96°; N9-C10-C11-C12 162°	0.049
3	C1-P2-C3-Cl4 -167°; C1-P2-N5-C6 -154°; C7-C8-N9-C10 154°; N9-C10-C11-C12 12°	0.056
4	C1-P2-C3-Cl4 -168°; C1-P2-N5-C6 -154°; C7-C8-N9-C10 155°; N9-C10-C11-C12 -167°	0.062
5	C1-P2-C3-Cl4 -42°; C1-P2-N5-C6 -158°; C7-C8-N9-C10 92°; N9-C10-C11-C12 -18°	0.074

## C[P@](CCl)N1CC[C@@H](/N=C/c2ccoc2)C1

conformer	shape	relative energy (eV)
1	C1-P2-C3-Cl4 71°; C1-P2-N5-C6 42°; C7-C8-N9-C10 -125°; N9-C10-C11-C12 -1°	0.000
2	C1-P2-C3-Cl4 -163°; C1-P2-N5-C6 -151°; C7-C8-N9-C10 -124°; N9-C10-C11-C12 180°	0.012
3	C1-P2-C3-Cl4 -165°; C1-P2-N5-C6 -151°; C7-C8-N9-C10 -124°; N9-C10-C11-C12 179°	0.013
4	C1-P2-C3-Cl4 68°; C1-P2-N5-C6 -106°; C7-C8-N9-C10 -125°; N9-C10-C11-C12 0°	0.018
5	C1-P2-C3-Cl4 68°; C1-P2-N5-C6 -105°; C7-C8-N9-C10 -123°; N9-C10-C11-C12 1°	0.027

## C[P@](CCl)N1CC[C@@H](/N=C\c2ccoc2)C1

conformer	shape	relative energy (eV)
1	C1-P2-C3-Cl4 -172°; C1-P2-N5-C6 55°; C7-C8-N9-C10 -163°; N9-C10-C11-C12 -13°	0.000
2	C1-P2-C3-Cl4 -171°; C1-P2-N5-C6 61°; C7-C8-N9-C10 -94°; N9-C10-C11-C12 -159°	0.029
3	C1-P2-C3-Cl4 72°; C1-P2-N5-C6 42°; C7-C8-N9-C10 -154°; N9-C10-C11-C12 166°	0.041
4	C1-P2-C3-Cl4 -171°; C1-P2-N5-C6 60°; C7-C8-N9-C10 -90°; N9-C10-C11-C12 17°	0.045
5	C1-P2-C3-Cl4 74°; C1-P2-N5-C6 56°; C7-C8-N9-C10 -94°; N9-C10-C11-C12 -160°	0.050

## C[P@](CCl)c1ccc(C/N=C/c2cccc(/C=N\O)c2)cc1

conformer	shape	relative energy (eV)
1	C1-P2-C3-Cl4 -51°; C1-P2-C5-C6 11°; C7-C8-C9-N10 142°; C8-C9-N10-C11 -122°; N10-C11-C12-C13 179°	0.000
2	C1-P2-C3-Cl4 -50°; C1-P2-C5-C6 -160°; C7-C8-C9-N10 136°; C8-C9-N10-C11 -122°; N10-C11-C12-C13 180°	0.002
3	C1-P2-C3-Cl4 72°; C1-P2-C5-C6 -143°; C7-C8-C9-N10 -35°; C8-C9-N10-C11 -122°; N10-C11-C12-C13 1°	0.037
4	C1-P2-C3-Cl4 71°; C1-P2-C5-C6 -143°; C7-C8-C9-N10 -61°; C8-C9-N10-C11 -118°; N10-C11-C12-C13 1°	0.039
5	C1-P2-C3-Cl4 71°; C1-P2-C5-C6 7°; C7-C8-C9-N10 -145°; C8-C9-N10-C11 -122°; N10-C11-C12-C13 179°	0.047